## Heats of reaction, calculated (isolated molecules, 298.15 K, machine-learned potential, ±0.6 kcal/mol)

reaction: type, ΔH (kcal/mol)
- CC(=CN)C1CC1 + ClCl (chlorine) ⇌ NC=C(CCl)C1CC1 + Cl (hydrogen chloride): chlorination of a saturated carbon, -30.0
- CC(=CN)C1CC1 + Br (hydrogen bromide) ⇌ CC(Br)(CN)C1CC1: addition of hydrogen bromide to the C=C bond, -13.7
- CC(=CN)C1CC1 + O (water) ⇌ CC(O)(CN)C1CC1: addition of water to the C=C bond, -10.1
- CC(=CN)C1CC1 + [H][H] (hydrogen) ⇌ CC(CN)C1CC1: hydrogenation of the C=C bond, -23.1
- CC(=CN)C1CC1 + Br (hydrogen bromide) ⇌ CC(C(N)Br)C1CC1: addition of hydrogen bromide to the C=C bond, -17.7
- CC(=CN)C1CC1 + ClCl (chlorine) ⇌ CC(=CN)C1(Cl)CC1 + Cl (hydrogen chloride): chlorination of a saturated carbon, -31.1
- CC(=CN)C1CC1 + Cl (hydrogen chloride) ⇌ CC(C(N)Cl)C1CC1: addition of hydrogen chloride to the C=C bond, -15.3
- C=CC=CC(=O)C(C)=O + Br (hydrogen bromide) ⇌ C=CCC(Br)C(=O)C(C)=O: addition of hydrogen bromide to the C=C bond, -8.8
- C=CC=CC(=O)C(C)=O + [H][H] (hydrogen) ⇌ C=CC=CC(=O)C(C)O: hydrogenation of the C=O bond, -18.7
- C=CC=CC(=O)C(C)=O + CO (methanol) ⇌ C=CC=CC(=O)C(C)(O)OC: addition of methanol to the carbonyl group, -12.4
- C=CC=CC(=O)C(C)=O + BrBr (bromine) ⇌ C=CC(Br)C(Br)C(=O)C(C)=O: addition of bromine to the C=C bond, -19.8
- C=CC=CC(=O)C(C)=O + CO (methanol) ⇌ C=CC=CC(O)(OC)C(C)=O: addition of methanol to the carbonyl group, -9.9
- C=CC=CC(=O)C(C)=O + C=C (ethylene) ⇌ CC(=O)C(=O)C1C=CCCC1: Diels-Alder reaction with ethylene, -37.4
- C=CC=CC(=O)C(C)=O + O (water) ⇌ C=CCC(O)C(=O)C(C)=O: addition of water to the C=C bond, -5.0
- C=CC=CC(=O)C(C)=O + Cl (hydrogen chloride) ⇌ C=CCC(Cl)C(=O)C(C)=O: addition of hydrogen chloride to the C=C bond, -5.9
- CCOCC(C)C + ClCl (chlorine) ⇌ CCOCC(C)CCl + Cl (hydrogen chloride): chlorination of a saturated carbon, -29.4
- CCOCC(C)C + C (methane) ⇌ CC (ethane) + CCCOCC: exchange of groups with methane, 4.5
- CCOCC(C)C + ClCl (chlorine) ⇌ CCOCC(C)(C)Cl + Cl (hydrogen chloride): chlorination of a saturated carbon, -33.5
- OCCc1ccc[nH]1 + O[N+](=O)[O-] (nitric acid) ⇌ O=[N+]([O-])c1ccc(CCO)[nH]1 + O (water): nitration of the aromatic ring with nitric acid, -32.5
- OCCc1ccc[nH]1 ⇌ O=CCc1ccc[nH]1 + [H][H] (hydrogen): loss of hydrogen from the alcohol, 18.3
- OCCc1ccc[nH]1 + ClCl (chlorine) ⇌ OCCc1[nH]ccc1Cl + Cl (hydrogen chloride): chlorination of the aromatic ring, -28.7
- OCCc1ccc[nH]1 ⇌ C=Cc1ccc[nH]1 + O (water): loss of water, 7.0
- OCCc1ccc[nH]1 + C (methane) ⇌ CCO (ethanol) + Cc1ccc[nH]1: exchange of groups with methane, 4.7
- OCCc1ccc[nH]1 + ClCl (chlorine) ⇌ OC(Cl)Cc1ccc[nH]1 + Cl (hydrogen chloride): chlorination of a saturated carbon, -35.4
- OCCc1ccc[nH]1 + C (methane) ⇌ CCc1ccc[nH]1 + CO (methanol): exchange of groups with methane, 8.1
- OCCc1ccc[nH]1 + ClCl (chlorine) ⇌ OCCc1cc(Cl)c[nH]1 + Cl (hydrogen chloride): chlorination of the aromatic ring, -27.8
- O=CN1CCC(S)C1 + ClCl (chlorine) ⇌ O=CN1CCC(S)C1Cl + Cl (hydrogen chloride): chlorination of a saturated carbon, -33.1
- O=CN1CCC(S)C1 + OO (hydrogen peroxide) ⇌ O=C(O)N1CCC(S)C1 + O (water): oxidation of the C(=O)-H group with hydrogen peroxide, -83.6
- O=CN1CCC(S)C1 + ClCl (chlorine) ⇌ O=CN1CC(S)CC1Cl + Cl (hydrogen chloride): chlorination of a saturated carbon, -32.4
- O=C1CCCCN1CO + ClCl (chlorine) ⇌ O=C1CCCC(Cl)N1CO + Cl (hydrogen chloride): chlorination of a saturated carbon, -32.5
- O=C1CCCCN1CO ⇌ O=CN1CCCCC1=O + [H][H] (hydrogen): loss of hydrogen from the alcohol, 9.8
- O=C1CCCCN1CO + ClCl (chlorine) ⇌ O=C1CCC(Cl)CN1CO + Cl (hydrogen chloride): chlorination of a saturated carbon, -30.1
- CCC1CCCC(C)C1 + C (methane) ⇌ CC (ethane) + CC1CCCC(C)C1: exchange of groups with methane, 2.1
- CCC1CCCC(C)C1 + ClCl (chlorine) ⇌ CCC1CC(C)CC(Cl)C1 + Cl (hydrogen chloride): chlorination of a saturated carbon, -32.6
- CCC1CCCC(C)C1 + ClCl (chlorine) ⇌ CCC1CC(C)CCC1Cl + Cl (hydrogen chloride): chlorination of a saturated carbon, -32.1
- BCCCl + O (water) ⇌ BCCO + Cl (hydrogen chloride): exchange of chlorine for hydroxyl, 6.3
- BCCCl + C (methane) ⇌ BC + CCCl (chloroethane): exchange of groups with methane, 0.8
- BCCCl + C (methane) ⇌ BCC + CCl (chloromethane): exchange of groups with methane, 5.3
- BCCCl + ClCl (chlorine) ⇌ BCC(Cl)Cl + Cl (hydrogen chloride): chlorination of a saturated carbon, -27.7
- BCCCl ⇌ BC=C + Cl (hydrogen chloride): loss of hydrogen chloride, 12.0
- BCCCl + ClCl (chlorine) ⇌ BC(Cl)CCl + Cl (hydrogen chloride): chlorination of a saturated carbon, -29.7
- FCC1OCOO1 + ClCl (chlorine) ⇌ FC(Cl)C1OCOO1 + Cl (hydrogen chloride): chlorination of a saturated carbon, -28.6
- FCC1OCOO1 + ClCl (chlorine) ⇌ FCC1OOC(Cl)O1 + Cl (hydrogen chloride): chlorination of a saturated carbon, -31.1
- FCC1OCOO1 + C (methane) ⇌ CC1OCOO1 + CF (fluoromethane): exchange of groups with methane, 2.5
- Cc1nnsc1C=NO + [H][H] (hydrogen) ⇌ Cc1nnsc1CNO: hydrogenation of the C=N bond, -11.8
- Cc1nnsc1C=NO + ClCl (chlorine) ⇌ ON=Cc1snnc1CCl + Cl (hydrogen chloride): chlorination of a saturated carbon, -25.4
- Cc1nnsc1C=NO + C (methane) ⇌ C=NO + Cc1nnsc1C: exchange of groups with methane, 8.0
- N#CCC=N + ClCl (chlorine) ⇌ N#CC(Cl)C=N + Cl (hydrogen chloride): chlorination of a saturated carbon, -22.2
- N#CCC=N + O (water) ⇌ N=CCC(N)=O: addition of water to the C≡N bond, -20.4
- N#CCC=N + C (methane) ⇌ CC#N (acetonitrile) + CC=N: exchange of groups with methane, -0.4
- N#CCC=N + [H][H] (hydrogen) ⇌ N#CCCN: hydrogenation of the C=N bond, -25.3
- N#CCC=N + C (methane) ⇌ C=N + CCC#N: exchange of groups with methane, 5.7
- O=C(CCCl)N=CS + [H][H] (hydrogen) ⇌ O=C(CCCl)NCS: hydrogenation of the C=N bond, -31.1
- O=C(CCCl)N=CS + C (methane) ⇌ CCCCl + O=CN=CS: exchange of groups with methane, 9.7
- O=C(CCCl)N=CS + O (water) ⇌ O=C(CCO)N=CS + Cl (hydrogen chloride): exchange of chlorine for hydroxyl, 4.3
- O=C(CCCl)N=CS + ClCl (chlorine) ⇌ O=C(N=CS)C(Cl)CCl + Cl (hydrogen chloride): chlorination of a saturated carbon, -26.0
- O=C(CCCl)N=CS + C (methane) ⇌ CCC(=O)N=CS + CCl (chloromethane): exchange of groups with methane, 3.5
- O=C(CCCl)N=CS + ClCl (chlorine) ⇌ O=C(CC(Cl)Cl)N=CS + Cl (hydrogen chloride): chlorination of a saturated carbon, -26.4